## Molecules in contact (computed, isolated molecules, best geometry found, against the relaxed molecules far apart, from a machine-learned potential, ±0.4 kJ/mol)

pair: binding energy (kJ/mol); closest contact
- C#CNC(N)=O with Nc1ccccc1: 25.4; H···N 2.07 Å

24
C#CNC(N)=O and Nc1ccccc1, binding energy 25.4 kJ/mol
C 2.5688 2.8167 -2.2678
C 1.5958 2.3495 -1.7340
N 0.5373 1.8055 -1.1054
C -0.6888 1.6558 -1.7428
N -1.6390 1.0656 -0.9412
O -0.9001 2.0451 -2.8669
H 3.4085 3.2468 -2.7510
H 0.6548 1.5414 -0.1340
H -2.4555 0.7817 -1.4527
H -1.3329 0.4148 -0.2356
N 1.2967 0.5075 1.5451
C 0.4495 -0.5865 1.2893
C 0.7311 -1.4545 0.2334
C -0.1619 -2.4670 -0.0932
C -1.3459 -2.6240 0.6203
C -1.6259 -1.7582 1.6719
C -0.7366 -0.7434 2.0072
H 1.2215 0.8659 2.4844
H 2.2625 0.3315 1.3133
H 1.6396 -1.3222 -0.3396
H 0.0668 -3.1299 -0.9153
H -2.0403 -3.4087 0.3594
H -2.5411 -1.8683 2.2359
H -0.9650 -0.0651 2.8191